Distorted molecules: calculated positions (Å) and forces (kcal/mol/Å, ±0.2); atoms in the order of the SMILES, hydrogens last

## NC[C@H](C=O)/C=C/F

Energy above the relaxed shape: 76.7 kcal/mol

atom	x (Å)	y (Å)	z (Å)	Fx (kcal/mol/Å)	Fy (kcal/mol/Å)	Fz (kcal/mol/Å)
N1	-0.259	-1.851	-0.867	45.8	168.9	-107.6
C2	-1.199	-0.785	-0.459	14.4	27.4	129.8
C3	-0.333	0.597	0.021	71.8	-160.4	-99.5
C4	0.245	1.227	-1.262	-12.7	4.5	3.3
O5	0.115	0.931	-2.436	-13.5	-16.9	24.8
C6	0.877	0.106	0.892	-201.7	248.4	86.4
C7	1.042	0.725	2.072	20.1	-34.6	-42.1
F8	2.123	0.391	2.788	-3.3	4.9	15.9
H9	-0.215	-1.416	-1.961	24.3	-44.9	70.8
H10	-0.794	-2.576	-1.059	-71.3	-109.0	-16.6
H11	-2.073	-0.414	-1.036	15.3	-19.5	-2.7
H12	-1.504	-1.216	0.603	-8.0	29.0	-46.3
H13	-0.834	1.131	0.670	-71.3	78.2	54.9
H14	0.890	2.040	-1.049	22.6	28.2	9.4
H15	1.386	-0.564	0.624	172.4	-218.3	-91.8
H16	0.403	1.462	2.487	-4.9	14.1	11.2

Bond to hydrogen, length, relaxed length, force on H away from its neighbour:
N1–H9 1.178 1.011 -81.4
N1–H10 0.921 1.009 130.6
C2–H11 1.111 1.094 -17.1
C2–H12 1.186 1.088 -49.9
C3–H13 0.978 1.096 115.6
C4–H14 1.059 1.105 37.3
C6–H15 0.883 1.080 292.9
C7–H16 1.060 1.080 17.1

## CC(=O)O[C@H]1C=CCOO1

Energy above the relaxed shape: 209.2 kcal/mol

atom	x (Å)	y (Å)	z (Å)	Fx (kcal/mol/Å)	Fy (kcal/mol/Å)	Fz (kcal/mol/Å)
C1	3.057	-0.337	1.120	-49.5	-253.4	284.9
C2	1.857	-1.213	0.967	40.9	470.4	0.1
O3	1.478	-2.180	0.832	-96.9	-414.4	-37.4
O4	0.727	-0.094	0.853	22.2	-18.2	-62.8
C5	-0.400	-0.522	-0.134	66.9	-155.4	152.9
C6	-1.369	0.155	0.521	-186.5	214.7	-136.5
C7	-2.086	1.173	-0.435	-5.0	-79.3	37.7
C8	-1.685	1.060	-1.891	-83.4	23.9	4.3
O9	-0.504	0.502	-2.009	139.9	74.7	-71.2
O10	-0.326	-0.720	-1.493	-8.1	-52.8	71.6
H11	3.331	0.246	0.473	67.0	134.0	-162.1
H12	2.918	0.063	2.224	3.6	0.3	-58.0
H13	3.616	-1.364	1.475	23.9	65.9	-32.3
H14	-0.713	-1.645	0.594	28.0	42.7	-71.9
H15	-1.877	0.396	1.401	15.7	-27.3	49.1
H16	-3.130	1.671	-0.311	49.1	-19.9	12.2
H17	-2.292	0.365	-2.555	-20.5	34.0	18.3
H18	-1.547	2.129	-2.289	-7.1	-39.6	1.1

Bond to hydrogen, length, relaxed length, force on H away from its neighbour:
C1–H11 0.913 1.087 220.5
C1–H12 1.182 1.089 -54.5
C1–H13 1.222 1.084 -53.8
C5–H14 1.374 1.090 -79.3
C6–H15 1.044 1.080 27.4
C7–H16 1.163 1.082 -51.3
C8–H17 1.137 1.094 -20.5
C8–H18 1.149 1.091 -38.1